Bond lengths and angles, computed (gas phase, atoms numbered as in the SMILES, hydrogens last)

Fc1ccc(Br)[nH]1:

bond    length (Å)
F1-C2   1.325
C2:C3   1.360
C3:C4   1.432
C4:C5   1.365
C5-Br6  1.859
C5:N7   1.375
N7:C2   1.361

angle      value (degrees)
F1-C2-C3   130.8
F1-C2-N7   118.6
C3-C2-N7   110.6
C2-C3-C4   105.8
C3-C4-C5   107.2
C4-C5-Br6  130.9
C4-C5-N7   108.9
Br6-C5-N7  120.2
C5-N7-C2   107.5

COc1ccc(NC(=S)NC#N)cc1:

bond     length (Å)
C1-O2    1.415
O2-C3    1.357
C3:C4    1.396
C4:C5    1.382
C5:C6    1.394
C6-N7    1.421
N7-C8    1.343
C8=S9    1.646
C8-N10   1.401
N10-C11  1.335
C11#N12  1.162
C6:C13   1.385
C13:C14  1.392
C14:C3   1.392

angle       value (degrees)
C1-O2-C3    117.0
O2-C3-C4    115.8
O2-C3-C14   124.5
C4-C3-C14   119.8
C3-C4-C5    120.0
C4-C5-C6    120.2
C5-C6-N7    118.0
C5-C6-C13   119.9
N7-C6-C13   122.0
C6-N7-C8    126.7
N7-C8-S9    128.5
N7-C8-N10   113.1
S9-C8-N10   118.4
C8-N10-C11  123.8

CS(=O)(=O)[C@@H](N)C(=O)OCc1ccccc1:

bond     length (Å)
C1-S2    1.764
S2=O3    1.436
S2=O4    1.436
S2-C5    1.835
C5-N6    1.433
C5-C7    1.511
C7=O8    1.205
C7-O9    1.332
O9-C10   1.446
C10-C11  1.502
C11:C12  1.395
C12:C13  1.390
C13:C14  1.392
C14:C15  1.390
C15:C16  1.391
C16:C11  1.392

angle       value (degrees)
C1-S2-O3    108.6
C1-S2-O4    108.9
C1-S2-C5    106.3
O3-S2-O4    119.6
O3-S2-C5    107.3
O4-S2-C5    105.3
S2-C5-N6    109.3
S2-C5-C7    108.9
N6-C5-C7    113.7
C5-C7-O8    122.9
C5-C7-O9    111.9
O8-C7-O9    125.1
C7-O9-C10   114.6
O9-C10-C11  110.8

CC(=O)N/C(=C\CCl)C1CC1:

bond     length (Å)
C1-C2    1.509
C2=O3    1.214
C2-N4    1.376
N4-C5    1.416
C5=C6    1.335
C6-C7    1.485
C7-Cl8   1.800
C5-C9    1.483
C9-C10   1.514
C10-C11  1.503
C11-C9   1.496

angle       value (degrees)
C1-C2-O3    122.2
C1-C2-N4    114.7
O3-C2-N4    123.2
C2-N4-C5    124.7
N4-C5-C6    122.7
N4-C5-C9    113.3
C6-C5-C9    124.0
C5-C6-C7    125.1
C6-C7-Cl8   109.4
C5-C9-C10   118.4
C5-C9-C11   121.0
C10-C9-C11  59.9
C9-C10-C11  59.4
C10-C11-C9  60.7